Calculated electron affinities of radicals (isolated molecules, 298.15 K, ±2 kJ/mol):

radical                     anion                        electron affinity (kJ/mol)
CC(=O)O[C](C#N)CC(C)(C)C    CC(=O)O[C-](C#N)CC(C)(C)C    175
O=C1OC(O)C[C]1S             O=C1OC(O)C[C-]1S             180
[CH2]C(=O)OC(C#N)CC(C)(C)C  [CH2-]C(=O)OC(C#N)CC(C)(C)C  234
O=C1OC(O)CC1[S]             O=C1OC(O)CC1[S-]             304